## Effects of one substituent (calculated, isolated molecules, 298.15 K, ±0.03 eV)

### Bond dissociation enthalpy

substituent	molecule	product	bond dissociation enthalpy (eV)
dimethylamino	CN(C)CNC(=O)CN	CN(C)CN[C]=O + [CH2]N	3.554
methoxy	COCNC(=O)CN	COCN[C]=O + [CH2]N	3.571
vinyl	C=CCNC(=O)CN	C=CCN[C]=O + [CH2]N	3.573
carboxymethyl	NCC(=O)NCCC(=O)O	[CH2]N + O=[C]NCCC(=O)O	3.574
isopropyl	CC(C)CNC(=O)CN	CC(C)CN[C]=O + [CH2]N	3.577
acetyl	CC(=O)CNC(=O)CN	CC(=O)CN[C]=O + [CH2]N	3.578
oxiranyl	NCC(=O)NCC1CO1	[CH2]N + O=[C]NCC1CO1	3.581
formyl	NCC(=O)NCC=O	[CH2]N + O=[C]NCC=O	3.595
benzyl	NCC(=O)NCCc1ccccc1	[CH2]N + O=[C]NCCc1ccccc1	3.596
propargyl	C#CCCNC(=O)CN	C#CCCN[C]=O + [CH2]N	3.596
acetamido	CC(=O)NCNC(=O)CN	CC(=O)NCN[C]=O + [CH2]N	3.601
fluoromethyl	NCC(=O)NCCF	[CH2]N + O=[C]NCCF	3.604
4-(trifluoromethyl)phenyl	NCC(=O)NCc1ccc(C(F)(F)F)cc1	[CH2]N + O=[C]NCc1ccc(C(F)(F)F)cc1	3.618
mercapto	NCC(=O)NCS	[CH2]N + O=[C]NCS	3.634
phenoxy	NCC(=O)NCOc1ccccc1	[CH2]N + O=[C]NCOc1ccccc1	3.639
chloro	NCC(=O)NCCl	[CH2]N + O=[C]NCCl	3.649
trifluoromethyl	NCC(=O)NCC(F)(F)F	[CH2]N + O=[C]NCC(F)(F)F	3.657
bromo	NCC(=O)NCBr	[CH2]N + O=[C]NCBr	3.663
methylsulfonyl	CS(=O)(=O)CNC(=O)CN	CS(=O)(=O)CN[C]=O + [CH2]N	3.678
nitro	NCC(=O)NC[N+](=O)[O-]	[CH2]N + O=[C]NC[N+](=O)[O-]	3.727

### Deprotonation enthalpy

substituent	molecule	product	deprotonation enthalpy (eV)
nitro	CCC(NC(=O)c1ccccc1)[N+](=O)[O-]	CC[C-](NC(=O)c1ccccc1)[N+](=O)[O-]	14.891
formyl	CCC(C=O)NC(=O)c1ccccc1	CC[C-](C=O)NC(=O)c1ccccc1	15.126
acetyl	CCC(NC(=O)c1ccccc1)C(C)=O	CC[C-](NC(=O)c1ccccc1)C(C)=O	15.323
carboxy	CCC(NC(=O)c1ccccc1)C(=O)O	CC[C-](NC(=O)c1ccccc1)C(=O)O	15.447
methoxycarbonyl	CCC(NC(=O)c1ccccc1)C(=O)OC	CC[C-](NC(=O)c1ccccc1)C(=O)OC	15.590
cyano	CCC(C#N)NC(=O)c1ccccc1	CC[C-](C#N)NC(=O)c1ccccc1	15.641
carbamoyl	CCC(NC(=O)c1ccccc1)C(N)=O	CC[C-](NC(=O)c1ccccc1)C(N)=O	15.719
methylsulfonyl	CCC(NC(=O)c1ccccc1)S(C)(=O)=O	CC[C-](NC(=O)c1ccccc1)S(C)(=O)=O	15.732

### Hydrolysis of the C(=O)-N bond with O

substituent	molecule	product	reaction enthalpy (eV)
methylthio	CSC(N)C(=O)NCC(=O)O	CSC(N)C(=O)O + NCC(=O)O	0.268
fluoro	NC(F)C(=O)NCC(=O)O	NC(F)C(=O)O + NCC(=O)O	0.275
hydroxymethyl	NC(CO)C(=O)NCC(=O)O	NC(CO)C(=O)O + NCC(=O)O	0.317
benzyl	NC(Cc1ccccc1)C(=O)NCC(=O)O	NC(Cc1ccccc1)C(=O)O + NCC(=O)O	0.326
mercapto	NC(S)C(=O)NCC(=O)O	NC(S)C(=O)O + NCC(=O)O	0.326
aminomethyl	NCC(N)C(=O)NCC(=O)O	NCC(=O)O + NCC(N)C(=O)O	0.328
acetyl	CC(=O)C(N)C(=O)NCC(=O)O	CC(=O)C(N)C(=O)O + NCC(=O)O	0.328
vinyl	C=CC(N)C(=O)NCC(=O)O	C=CC(N)C(=O)O + NCC(=O)O	0.330
methyl	CC(N)C(=O)NCC(=O)O	CC(N)C(=O)O + NCC(=O)O	0.331
chloro	NC(Cl)C(=O)NCC(=O)O	NC(Cl)C(=O)O + NCC(=O)O	0.334
bromo	NC(Br)C(=O)NCC(=O)O	NC(Br)C(=O)O + NCC(=O)O	0.337
trifluoromethyl	NC(C(=O)NCC(=O)O)C(F)(F)F	NC(C(=O)O)C(F)(F)F + NCC(=O)O	0.337
ethynyl	C#CC(N)C(=O)NCC(=O)O	C#CC(N)C(=O)O + NCC(=O)O	0.338
methoxycarbonyl	COC(=O)C(N)C(=O)NCC(=O)O	COC(=O)C(N)C(=O)O + NCC(=O)O	0.339
formyl	NC(C=O)C(=O)NCC(=O)O	NC(C=O)C(=O)O + NCC(=O)O	0.341
phenyl	NC(C(=O)NCC(=O)O)c1ccccc1	NC(C(=O)O)c1ccccc1 + NCC(=O)O	0.343
methoxy	COC(N)C(=O)NCC(=O)O	COC(N)C(=O)O + NCC(=O)O	0.364
cyano	N#CC(N)C(=O)NCC(=O)O	N#CC(N)C(=O)O + NCC(=O)O	0.369
acetoxy	CC(=O)OC(N)C(=O)NCC(=O)O	CC(=O)OC(N)C(=O)O + NCC(=O)O	0.396
dimethylamino	CN(C)C(N)C(=O)NCC(=O)O	CN(C)C(N)C(=O)O + NCC(=O)O	0.426